## Dissociation curves, computed (isolated molecules, molecules kept rigid in the shapes that they have in contact, zero with the same shapes far apart, ±0.4 kJ/mol)

### c1cc[nH+]cc1 and Cc1ccccc1, H···C

{"distance_angstrom": 1.83, "energy_kj_per_mol": -49}
{"distance_angstrom": 2.03, "energy_kj_per_mol": -65}
{"distance_angstrom": 2.23, "energy_kj_per_mol": -69}
{"distance_angstrom": 2.43, "energy_kj_per_mol": -67}
{"distance_angstrom": 2.63, "energy_kj_per_mol": -62}
{"distance_angstrom": 2.93, "energy_kj_per_mol": -52}
{"distance_angstrom": 3.23, "energy_kj_per_mol": -43}
{"distance_angstrom": 3.73, "energy_kj_per_mol": -31}
{"distance_angstrom": 4.23, "energy_kj_per_mol": -22}
{"distance_angstrom": 5.23, "energy_kj_per_mol": -12}
{"distance_angstrom": 6.23, "energy_kj_per_mol": -7}
{"distance_angstrom": 8.23, "energy_kj_per_mol": -3}

### CCCCC and c1cc[nH]c1, C···C

{"distance_angstrom": 3.24, "energy_kj_per_mol": -7}
{"distance_angstrom": 3.44, "energy_kj_per_mol": -14}
{"distance_angstrom": 3.64, "energy_kj_per_mol": -15}
{"distance_angstrom": 3.84, "energy_kj_per_mol": -14}
{"distance_angstrom": 4.04, "energy_kj_per_mol": -12}
{"distance_angstrom": 4.34, "energy_kj_per_mol": -10}
{"distance_angstrom": 4.64, "energy_kj_per_mol": -7}
{"distance_angstrom": 5.14, "energy_kj_per_mol": -4}
{"distance_angstrom": 5.64, "energy_kj_per_mol": -2}
{"distance_angstrom": 6.64, "energy_kj_per_mol": -1}
{"distance_angstrom": 7.64, "energy_kj_per_mol": 0}
{"distance_angstrom": 9.64, "energy_kj_per_mol": 0}

### C=CC[C@@H](N)[SiH3] and O=c1cccc[nH]1, Si···O

{"distance_angstrom": 2.79, "energy_kj_per_mol": -43}
{"distance_angstrom": 2.99, "energy_kj_per_mol": -53}
{"distance_angstrom": 3.19, "energy_kj_per_mol": -56}
{"distance_angstrom": 3.39, "energy_kj_per_mol": -54}
{"distance_angstrom": 3.59, "energy_kj_per_mol": -49}
{"distance_angstrom": 3.89, "energy_kj_per_mol": -41}
{"distance_angstrom": 4.19, "energy_kj_per_mol": -32}
{"distance_angstrom": 4.69, "energy_kj_per_mol": -20}
{"distance_angstrom": 5.19, "energy_kj_per_mol": -13}
{"distance_angstrom": 6.19, "energy_kj_per_mol": -5}
{"distance_angstrom": 7.19, "energy_kj_per_mol": -3}
{"distance_angstrom": 9.19, "energy_kj_per_mol": -1}

### C=CCCF and CF, F···C

{"distance_angstrom": 2.77, "energy_kj_per_mol": -7}
{"distance_angstrom": 2.97, "energy_kj_per_mol": -14}
{"distance_angstrom": 3.17, "energy_kj_per_mol": -15}
{"distance_angstrom": 3.37, "energy_kj_per_mol": -14}
{"distance_angstrom": 3.57, "energy_kj_per_mol": -13}
{"distance_angstrom": 3.87, "energy_kj_per_mol": -10}
{"distance_angstrom": 4.17, "energy_kj_per_mol": -8}
{"distance_angstrom": 4.67, "energy_kj_per_mol": -5}
{"distance_angstrom": 5.17, "energy_kj_per_mol": -3}
{"distance_angstrom": 6.17, "energy_kj_per_mol": -2}
{"distance_angstrom": 7.17, "energy_kj_per_mol": -1}
{"distance_angstrom": 9.17, "energy_kj_per_mol": 0}

### N and CS(C)=O, N···S

{"distance_angstrom": 3.25, "energy_kj_per_mol": -14}
{"distance_angstrom": 3.45, "energy_kj_per_mol": -26}
{"distance_angstrom": 3.65, "energy_kj_per_mol": -28}
{"distance_angstrom": 3.85, "energy_kj_per_mol": -27}
{"distance_angstrom": 4.05, "energy_kj_per_mol": -24}
{"distance_angstrom": 4.35, "energy_kj_per_mol": -19}
{"distance_angstrom": 4.65, "energy_kj_per_mol": -14}
{"distance_angstrom": 5.15, "energy_kj_per_mol": -9}
{"distance_angstrom": 5.65, "energy_kj_per_mol": -6}
{"distance_angstrom": 6.65, "energy_kj_per_mol": -3}
{"distance_angstrom": 7.65, "energy_kj_per_mol": -1}
{"distance_angstrom": 9.65, "energy_kj_per_mol": -1}

### CC(=O)/N=C/O and F, N···H

{"distance_angstrom": 1.22, "energy_kj_per_mol": -7}
{"distance_angstrom": 1.42, "energy_kj_per_mol": -55}
{"distance_angstrom": 1.62, "energy_kj_per_mol": -66}
{"distance_angstrom": 1.82, "energy_kj_per_mol": -60}
{"distance_angstrom": 2.02, "energy_kj_per_mol": -50}
{"distance_angstrom": 2.32, "energy_kj_per_mol": -35}
{"distance_angstrom": 2.62, "energy_kj_per_mol": -23}
{"distance_angstrom": 3.12, "energy_kj_per_mol": -10}
{"distance_angstrom": 3.62, "energy_kj_per_mol": -4}
{"distance_angstrom": 4.62, "energy_kj_per_mol": 0}
{"distance_angstrom": 5.62, "energy_kj_per_mol": 1}
{"distance_angstrom": 7.62, "energy_kj_per_mol": 0}